**Heats of reaction (computed, isolated molecules, 298.15 K, ±3 kJ/mol)**

| reaction | type | heat of reaction (kJ/mol) | Gibbs energy of reaction (kJ/mol) |
| --- | --- | --- | --- |
| C=CC(OC#N)C(C)C + ClCl ⇌ C=CC(Cl)(OC#N)C(C)C + Cl | chlorination of a saturated carbon | -117.6 | -112.1 |
| C=CC(OC#N)C(C)C + BrBr ⇌ CC(C)C(OC#N)C(Br)CBr | addition of bromine to the C=C bond | -112.0 | -61.2 |